Isomers, computed (gas phase, 298.15 K, ±2 kJ/mol):

C5H6N2O2:

| isomer | relative enthalpy (kJ/mol) |
| --- | --- |
| OCc1ccnc(O)n1 | 0.0 |
| COc1nccc(O)n1 | 0.5 |

C9H13NO4:

| isomer | relative enthalpy (kJ/mol) |
| --- | --- |
| CC(=O)N[C@H](O)[C@H](O)Cc1ccco1 | 0.0 |
| CO[C@](O)(CNC(C)=O)c1ccco1 | 45.6 |
| COC(Cc1ccco1)(OC)C(N)=O | 82.4 |

C11H12:

| isomer | relative enthalpy (kJ/mol) |
| --- | --- |
| C1=C[C@H](c2ccccc2)CC1 | 0.0 |
| Cc1ccc(C2=CCC2)cc1 | 70.9 |
| CC1=C[C@H](c2ccccc2)C1 | 82.0 |
| C1=C(Cc2ccccc2)CC1 | 92.5 |
| Cc1ccc([C@H]2C=CC2)cc1 | 93.4 |
| CC#CC1=CCC[C@H]1C#CC | 294.2 |